**Conformers of ON[C@@H]1CC[C@H]2CCC[C@@H]2S1, calculated (gas phase, atoms numbered as in the SMILES, hydrogens last, machine-learned potential, ±0.004 eV)**

| conformer | shape | ΔE (eV) |
| --- | --- | --- |
| 1 | H12-O1-N2-C3 -123°; O1-N2-C3-C4 68°; N2 on C3 equatorial; C7 on C6 equatorial; C9 on C10 equatorial | 0.000 |
| 2 | H12-O1-N2-C3 123°; O1-N2-C3-C4 -75°; N2 on C3 equatorial; C7 on C6 equatorial; C9 on C10 equatorial | 0.003 |
| 3 | H12-O1-N2-C3 -116°; O1-N2-C3-C4 -160°; N2 on C3 equatorial; C7 on C6 equatorial; C9 on C10 equatorial | 0.022 |
| 4 | H12-O1-N2-C3 -47°; O1-N2-C3-C4 -174°; N2 on C3 equatorial; C7 on C6 equatorial; C9 on C10 equatorial | 0.024 |